A distorted molecule: computed positions (Å) and forces (eV/Å, ±0.009); atoms in the order of the SMILES, hydrogens last

O=C[C@H](Cl)/C=C\S

Energy above the relaxed shape: 4.967 eV

atom x y z Fx Fy Fz
O1 0.788 2.079 0.619 -3.499 16.503 15.878
C2 0.873 1.313 -0.085 5.524 -4.840 -18.514
C3 1.040 0.039 0.055 -2.090 -8.744 -5.621
Cl4 2.305 -0.798 -0.718 1.711 -0.005 -0.458
C5 -0.234 -0.608 -0.567 -4.247 -1.470 -1.749
C6 -1.548 -0.796 -0.069 3.543 1.182 1.571
S7 -1.812 -0.301 1.649 -1.747 -1.387 -0.657
H8 1.305 1.629 -1.246 -1.435 -0.598 1.288
H9 0.821 -0.367 0.862 -0.262 -2.781 8.538
H10 -0.114 -1.089 -1.537 0.280 0.512 -0.055
H11 -2.424 -1.321 -0.463 0.918 0.135 -0.421
H12 -0.926 0.613 1.636 1.303 1.493 0.200

Bond to hydrogen, length, relaxed length, force on H away from its neighbour:
C2–H8 1.278 1.101 -1.802
C3–H9 0.930 1.088 8.689
C5–H10 1.089 1.081 -0.146
C6–H11 1.095 1.082 -0.648
S7–H12 1.273 1.340 1.977